Computed electron affinities of radicals (gas phase, 298.15 K, ±0.02 eV)

radical,anion,electron affinity (eV)
NCCC([CH]C(=O)O)CO,NCCC([CH-]C(=O)O)CO,2.312
NCCC(C[O])c1ccc(F)cc1,NCCC(C[O-])c1ccc(F)cc1,2.327
NCC(Cl)C[O],NCC(Cl)C[O-],2.544
NCCC(C[O])Oc1ccccc1,NCCC(C[O-])Oc1ccccc1,2.579
NCCC(C[O])c1ccc(C(F)(F)F)cc1,NCCC(C[O-])c1ccc(C(F)(F)F)cc1,2.670
NCC(C[O])c1ccc([N+](=O)[O-])cc1,NCC(C[O-])c1ccc([N+](=O)[O-])cc1,2.734
NCCC(CO)CC([O])=O,NCCC(CO)CC(=O)[O-],3.710